Conformers (calculated, gas phase, atoms numbered as in the SMILES, hydrogens last, ±0.4 kJ/mol)

**O=C(CC(=O)C1CC1)c1cccs1**

conformer,shape,energy above the lowest (kJ/mol)
1,O1-C2-C3-C4 -106°; C2-C3-C4-O5 -118°; C3-C4-C6-C7 -142°; O1-C2-C9-C10 177°,0.0
2,O1-C2-C3-C4 -103°; C2-C3-C4-O5 -116°; C3-C4-C6-C7 149°; O1-C2-C9-C10 177°,0.0
3,O1-C2-C3-C4 -97°; C2-C3-C4-O5 -120°; C3-C4-C6-C7 151°; O1-C2-C9-C10 0°,7.1
4,O1-C2-C3-C4 -5°; C2-C3-C4-O5 -115°; C3-C4-C6-C7 -155°; O1-C2-C9-C10 180°,8.5

**O=C(CC(=O)C1CCC1)B(O)O**

conformer,shape,energy above the lowest (kJ/mol)
1,O1-C2-C3-C4 -117°; C2-C3-C4-O5 -68°; C3-C4-C6-C7 -170°; O1-C2-B10-O11 170°; C2-B10-O11-H22 -11°; hydrogen bond O11-H···O5 1.85 Å; hydrogen bond O12-H···O1 2.29 Å,0.0
2,O1-C2-C3-C4 -117°; C2-C3-C4-O5 -69°; C3-C4-C6-C7 176°; O1-C2-B10-O11 170°; C2-B10-O11-H22 -10°; hydrogen bond O11-H···O5 1.85 Å; hydrogen bond O12-H···O1 2.29 Å,0.8
3,O1-C2-C3-C4 -113°; C2-C3-C4-O5 3°; C3-C4-C6-C7 -174°; O1-C2-B10-O11 10°; C2-B10-O11-H22 0°,5.8

**O=C(CC(=O)C1CCC1)Oc1ccccc1**

conformer,shape,energy above the lowest (kJ/mol)
1,O1-C2-C3-C4 -97°; C2-C3-C4-O5 -139°; C3-C4-C6-C7 170°; O1-C2-O10-C11 -1°; C2-O10-C11-C12 -63°,0.0
2,O1-C2-C3-C4 100°; C2-C3-C4-O5 -7°; C3-C4-C6-C7 -177°; O1-C2-O10-C11 -11°; C2-O10-C11-C12 114°,0.8
3,O1-C2-C3-C4 98°; C2-C3-C4-O5 138°; C3-C4-C6-C7 -64°; O1-C2-O10-C11 -2°; C2-O10-C11-C12 -129°,3.1
4,O1-C2-C3-C4 -99°; C2-C3-C4-O5 -144°; C3-C4-C6-C7 169°; O1-C2-O10-C11 1°; C2-O10-C11-C12 71°,3.7
5,O1-C2-C3-C4 -6°; C2-C3-C4-O5 -118°; C3-C4-C6-C7 -124°; O1-C2-O10-C11 1°; C2-O10-C11-C12 -123°,4.5

**O=C(CC(=O)[C@H]1CO1)C(F)F**

conformer,shape,energy above the lowest (kJ/mol)
1,O1-C2-C3-C4 -25°; C2-C3-C4-O5 115°; C3-C4-C6-C7 -58°; O1-C2-C9-F10 -115°,0.0
2,O1-C2-C3-C4 -17°; C2-C3-C4-O5 111°; C3-C4-C6-C7 -59°; O1-C2-C9-F10 -121°,0.1
3,O1-C2-C3-C4 63°; C2-C3-C4-O5 -142°; C3-C4-C6-C7 -74°; O1-C2-C9-F10 -163°,1.0
4,O1-C2-C3-C4 -116°; C2-C3-C4-O5 -5°; C3-C4-C6-C7 -55°; O1-C2-C9-F10 -40°,1.2
5,O1-C2-C3-C4 -39°; C2-C3-C4-O5 117°; C3-C4-C6-C7 -58°; O1-C2-C9-F10 -25°,4.0

**O=C(CC(=O)[C@H]1CO1)c1ccc(C(F)(F)F)cc1**

conformer,shape,energy above the lowest (kJ/mol)
1,O1-C2-C3-C4 -92°; C2-C3-C4-O5 -80°; C3-C4-C6-C7 -39°; O1-C2-C9-C10 168°; C11-C12-C13-F14 -142°,0.0
2,O1-C2-C3-C4 -91°; C2-C3-C4-O5 -78°; C3-C4-C6-C7 -40°; O1-C2-C9-C10 168°; C11-C12-C13-F14 139°,0.1
3,O1-C2-C3-C4 9°; C2-C3-C4-O5 -107°; C3-C4-C6-C7 -74°; O1-C2-C9-C10 -4°; C11-C12-C13-F14 -29°,6.0
4,O1-C2-C3-C4 -104°; C2-C3-C4-O5 -8°; C3-C4-C6-C7 -51°; O1-C2-C9-C10 180°; C11-C12-C13-F14 -29°,7.1

**O=C(CC(=O)[N+](=O)[O-])c1cccs1**

conformer,shape,energy above the lowest (kJ/mol)
1,O1-C2-C3-C4 13°; C2-C3-C4-O5 -116°; C3-C4-N6-O7 -168°; O1-C2-C9-C10 179°,0.0
2,O1-C2-C3-C4 -99°; C2-C3-C4-O5 1°; C3-C4-N6-O7 5°; O1-C2-C9-C10 -178°,7.5
3,O1-C2-C3-C4 -139°; C2-C3-C4-O5 -131°; C3-C4-N6-O7 -171°; O1-C2-C9-C10 -169°,8.0
4,O1-C2-C3-C4 -99°; C2-C3-C4-O5 1°; C3-C4-N6-O7 1°; O1-C2-C9-C10 5°,10.3
5,O1-C2-C3-C4 -110°; C2-C3-C4-O5 -103°; C3-C4-N6-O7 20°; O1-C2-C9-C10 -178°,10.6